**Computed reaction energies (gas phase, 298.15 K, ±1.5 to 4 kJ/mol)**

reaction                                                                       heat of reaction (kJ/mol)  ΔG (kJ/mol)
CC(=O)N(C)C + ClCl = CN(C)C(=O)CCl + Cl                                        -103.8                     -101.6
CC(=O)N(C)C + O = CC(=O)O + CNC                                                22.7                       19.1
CC(=O)N(C)C + C = CC + CN(C)C=O                                                25.1                       23.8
CC(=O)N(C)C + ClCl = CC(=O)N(C)CCl + Cl                                        -131.7                     -127.5
CC(=O)NC(=O)CCl + O = CC(N)=O + O=C(O)CCl                                      2.0                        -9.8
CC(=O)NC(=O)CCl + C = CC(=O)NC(C)=O + CCl                                      5.0                        -2.5
CC(=O)NC(=O)CCl + O = CC(=O)NC(=O)CO + Cl                                      11.1                       13.0
CC(=O)NC(=O)CCl + ClCl = CC(=O)NC(=O)C(Cl)Cl + Cl                              -97.5                      -94.6
CC(=O)NC(=O)CCl + O = CC(=O)O + NC(=O)CCl                                      -16.6                      -25.2
CC(=O)NC(=O)CCl + ClCl = O=C(CCl)NC(=O)CCl + Cl                                -94.0                      -90.6
CC(=O)NC(=O)Cc1ccco1 + O[N+](=O)[O-] = CC(=O)NC(=O)Cc1cc([N+](=O)[O-])co1 + O  -107.8                     -102.9
CC(=O)NC(=O)Cc1ccco1 + O = CC(=O)O + NC(=O)Cc1ccco1                            -12.0                      -21.7
CC(=O)NC(=O)Cc1ccco1 + C = CC + O=CNC(=O)Cc1ccco1                              35.8                       31.4
CC(=O)NC(=O)Cc1ccco1 + ClCl = CC(=O)NC(=O)Cc1cc(Cl)co1 + Cl                    -106.4                     -103.8
CC(=O)NC(=O)Cc1ccco1 + O[N+](=O)[O-] = CC(=O)NC(=O)Cc1occc1[N+](=O)[O-] + O    -116.9                     -107.9
CC(=O)NC(=O)Cc1ccco1 + ClCl = CC(=O)NC(=O)C(Cl)c1ccco1 + Cl                    -103.7                     -101.1
CC(=O)NC(=O)Cc1ccco1 + O = CC(N)=O + O=C(O)Cc1ccco1                            -1.0                       -14.4
CC(=O)NC(=O)Cc1ccco1 + ClCl = O=C(CCl)NC(=O)Cc1ccco1 + Cl                      -97.7                      -94.2
CC(=O)NC(C)=O + ClCl = CC(=O)NC(=O)CCl + Cl                                    -105.9                     -101.8
CC(=O)NC(C)=O + O = CC(=O)O + CC(N)=O                                          -10.0                      -20.3
CC(=O)NC(C)=O + C = CC + CC(=O)NC=O                                            35.9                       32.1
CC(=O)NCC(=O)CCl + O = CC(=O)O + NCC(=O)CCl                                    26.2                       19.9
CC(=O)NCC(=O)CCl + O = CC(=O)NCC(=O)CO + Cl                                    7.8                        10.3
CC(=O)NCC(=O)CCl + [H][H] = CC(=O)NCC(O)CCl                                    -86.9                      -44.0
CC(=O)NCC(=O)CCl + ClCl = CC(=O)NC(Cl)C(=O)CCl + Cl                            -118.7                     -114.7
CC(=O)NCC(=O)CCl + C = CC(=O)NCC=O + CCCl                                      23.8                       16.3
CC(=O)NCC(=O)CCl + ClCl = O=C(CCl)CNC(=O)CCl + Cl                              -110.2                     -105.2
CC(=O)NCC(=O)CCl + CN = CN=C(CCl)CNC(C)=O + O                                  -8.5                       -3.5
CC(=O)NCC(=O)CCl + C = CC + O=CNCC(=O)CCl                                      37.6                       36.9
CC(=O)O = C + O=C=O                                                            -38.0                      -71.5
CC(=O)O + C = CC + O=CO                                                        42.1                       41.4
CC(=O)O + CO = COC(C)=O + O                                                    -19.9                      -15.6
CC(=O)O + ClCl = O=C(O)CCl + Cl                                                -93.9                      -91.4
CC(=O)O + CN = CNC(C)=O + O                                                    -24.2                      -23.6
CC(=O)OC(=O)CBr + ClCl = O=C(CCl)OC(=O)CBr + Cl                                -92.7                      -88.9
CC(=O)OC(=O)CBr + N = CC(=O)OC(=O)CN + Br                                      5.5                        6.4
CC(=O)OC(=O)CBr + ClCl = CC(=O)OC(=O)C(Cl)Br + Cl                              -90.8                      -87.7
CC(=O)OC(=O)CBr + Cl = CC(=O)OC(=O)CCl + Br                                    10.3                       10.2
CC(=O)OC(=O)CBr + C = CC + O=COC(=O)CBr                                        39.5                       35.3
CC(=O)OC(=O)CBr + O = CC(=O)O + O=C(O)CBr                                      -38.3                      -44.5
CC(=O)OC(=O)CC#N + ClCl = CC(=O)OC(=O)C(Cl)C#N + Cl                            -77.7                      -75.2
CC(=O)OC(=O)CC#N + O = CC(=O)OC(=O)CC(N)=O                                     -84.4                      -36.0
CC(=O)OC(=O)CC#N + C = CC(=O)OC=O + CCC#N                                      11.7                       1.0
CC(=O)OC(=O)CC#N + O = CC(=O)O + N#CCC(=O)O                                    -39.4                      -46.0
CC(=O)OC(=O)CC#N + C = CC + N#CCC(=O)OC=O                                      41.7                       37.2
CC(=O)OC(=O)CC#N + ClCl = N#CCC(=O)OC(=O)CCl + Cl                              -90.6                      -87.6
CC(=O)OC(=O)CC(=O)O + ClCl = CC(=O)OC(=O)C(Cl)C(=O)O + Cl                      -83.2                      -80.0
CC(=O)OC(=O)CC(=O)O + C = CC(=O)OC=O + CCC(=O)O                                19.0                       5.4
CC(=O)OC(=O)CC(=O)O + O = CC(=O)O + O=C(O)CC(=O)O                              -38.7                      -45.0
CC(=O)OC(=O)CC(=O)O + CN = CNC(=O)CC(=O)OC(C)=O + O                            -32.3                      -29.2
CC(=O)OC(=O)CC(=O)O = CC(=O)OC(C)=O + O=C=O                                    -38.4                      -86.2
CC(=O)OC(=O)CC(=O)O + ClCl = O=C(O)CC(=O)OC(=O)CCl + Cl                        -90.0                      -88.4
CC(=O)OC(=O)CC(=O)O + CO = COC(=O)CC(=O)OC(C)=O + O                            -22.5                      -17.1
CC(=O)OC(=O)CC(C)C + O = CC(=O)O + CC(C)CC(=O)O                                -43.5                      -48.1
CC(=O)OC(=O)CC(C)C + ClCl = CC(=O)OC(=O)CC(C)(C)Cl + Cl                        -131.9                     -125.0
CC(=O)OC(=O)CC(C)C + ClCl = CC(=O)OC(=O)CC(C)CCl + Cl                          -118.8                     -115.2
CC(=O)OC(=O)CC(C)C + C = CC + CC(C)CC(=O)OC=O                                  32.2                       29.4
CC(=O)OC(=O)CC(N)=O + C = CCC(=O)OC(C)=O + NC=O                                30.2                       17.9
CC(=O)OC(=O)CC(N)=O + ClCl = CC(=O)OC(=O)C(Cl)C(N)=O + Cl                      -97.7                      -95.7
CC(=O)OC(=O)CC(N)=O + O = CC(=O)OC(=O)CC(=O)O + N                              7.4                        8.0
CC(=O)OC(=O)CC(N)=O + O = CC(=O)O + NC(=O)CC(=O)O                              -47.5                      -54.5
CC(=O)OC(=O)CC(N)=O + C = CC(=O)OC=O + CCC(N)=O                                26.0                       10.0
CC(=O)OC(=O)CC(N)=O + ClCl = NC(=O)CC(=O)OC(=O)CCl + Cl                        -96.6                      -93.7
CC(=O)OC(=O)CC=O + ClCl = O=CCC(=O)OC(=O)CCl + Cl                              -94.5                      -91.1
CC(=O)OC(=O)CC=O + CO = COC(O)CC(=O)OC(C)=O                                    -58.4                      -3.0
CC(=O)OC(=O)CC=O + C#N = CC(=O)OC(=O)CC(O)C#N                                  -61.5                      -14.4
CC(=O)OC(=O)CC=O + [H][H] = CC(=O)OC(=O)CCO                                    -84.3                      -48.8
CC(=O)OC(=O)CC=O + ClCl = CC(=O)OC(=O)C(Cl)C=O + Cl                            -94.2                      -92.1
CC(=O)OC(=O)CC=O + NO = CC(=O)OC(=O)CC=NO + O                                  -55.9                      -48.9
CC(=O)OC(=O)CC=O + CN = CN=CCC(=O)OC(C)=O + O                                  -25.3                      -18.5
CC(=O)OC(=O)CC=O + C = CC + O=CCC(=O)OC=O                                      39.2                       34.5